Computed bond strengths (gas phase, 298.15 K, from a machine-learned potential, ±0.02 eV)

CC(C)C1CCC(N)C1:

bond	radicals formed	bond dissociation enthalpy (eV)
C-C	methyl radical ([CH3]) + C[CH]C1CCC(N)C1	3.832
C-C	isopropyl radical (C[CH]C) + NC1C[CH]CC1	3.660
C-N	CC(C)C1C[CH]CC1 + amino radical ([NH2])	3.623
C-H	[CH2]C(C)C1CCC(N)C1 + hydrogen atom ([H])	4.411
C-H	C[C](C)C1CCC(N)C1 + hydrogen atom ([H])	4.240
C-H	CC(C)[C]1CCC(N)C1 + hydrogen atom ([H])	4.135
C-H	CC(C)C1[CH]CC(N)C1 + hydrogen atom ([H])	4.200
C-H	CC(C)C1C[CH]C(N)C1 + hydrogen atom ([H])	4.269
C-H	CC(C)C1CC[C](N)C1 + hydrogen atom ([H])	3.900
N-H	CC(C)C1CCC([NH])C1 + hydrogen atom ([H])	4.335
C-H	CC(C)C1[CH]C(N)CC1 + hydrogen atom ([H])	4.224

CC1CCC(C#N)C1:

bond	radicals formed	bond dissociation enthalpy (eV)
C-C	methyl radical ([CH3]) + N#CC1C[CH]CC1	3.750
C-C	CC1C[CH]CC1 + [C]#N	5.105
C-H	[CH2]C1CCC(C#N)C1 + hydrogen atom ([H])	4.408
C-H	C[C]1CCC(C#N)C1 + hydrogen atom ([H])	4.113
C-H	CC1[CH]CC(C#N)C1 + hydrogen atom ([H])	4.208
C-H	CC1C[CH]C(C#N)C1 + hydrogen atom ([H])	4.224
C-H	CC1CC[C](C#N)C1 + hydrogen atom ([H])	3.826
C-H	CC1[CH]C(C#N)CC1 + hydrogen atom ([H])	4.249